A distorted molecule, calculated positions (Å), relaxed positions (Å), forces (eV/Å, ±0.009) and work on the way back, half of force times distance (eV). Atoms in the order of the SMILES, hydrogens last

[N-]=[N+]=NC(=O)COc1ccccc1:

{"atoms": ["N", "N", "N", "C", "O", "C", "O", "C", "C", "C", "C", "C", "C", "H", "H", "H", "H", "H", "H", "H"],
 "positions": [[3.523, -2.723, 0.506], [2.466, -2.357, 0.02], [1.352, -1.949, -0.52], [0.283, -2.49, 0.123], [0.192, -3.121, 1.105], [-1.022, -1.882, -0.571], [-0.822, -0.74, -1.347], [-0.637, 0.311, -0.612], [-0.365, 1.498, -1.356], [-0.172, 2.774, -0.685], [-0.089, 2.835, 0.642], [-0.24, 1.694, 1.409], [-0.508, 0.437, 0.842], [-1.839, -1.835, 0.198], [-1.341, -2.661, -1.242], [-0.466, 1.455, -2.418], [0.032, 3.637, -1.324], [0.096, 3.813, 1.145], [-0.294, 1.733, 2.48], [-0.671, -0.418, 1.424]],
 "relaxed_positions": [[3.467, -2.723, 0.459], [2.483, -2.41, 0.02], [1.444, -2.001, -0.546], [0.281, -2.429, 0.134], [0.274, -3.143, 1.104], [-0.99, -1.929, -0.527], [-0.836, -0.75, -1.269], [-0.581, 0.397, -0.566], [-0.386, 1.538, -1.341], [-0.128, 2.752, -0.727], [-0.061, 2.84, 0.664], [-0.255, 1.699, 1.425], [-0.515, 0.468, 0.821], [-1.75, -1.839, 0.25], [-1.31, -2.691, -1.236], [-0.438, 1.45, -2.418], [0.023, 3.633, -1.333], [0.141, 3.787, 1.141], [-0.204, 1.751, 2.504], [-0.659, -0.402, 1.444]],
 "forces": [[-7.214, 2.627, -3.436], [5.316, -1.922, 2.52], [4.238, -0.672, 0.215], [-3.58, 3.134, -1.659], [0.45, -2.079, 2.094], [0.005, -2.124, 0.637], [-0.775, -2.636, -0.033], [2.047, 5.498, 1.983], [-0.726, 0.915, 2.13], [0.239, -2.038, -4.079], [0.371, 1.542, 2.921], [-0.806, -1.438, -0.133], [-0.209, 0.813, -2.845], [0.896, 0.474, -0.531], [-0.157, -0.284, -0.49], [0.146, -0.001, -0.497], [-0.263, -0.217, 0.306], [-0.187, -0.957, -0.428], [0.327, 0.192, 0.307], [-0.116, -0.829, 1.018]],
 "work": [[0.283], [0.096], [0.21], [0.09], [0.04], [0.064], [0.017], [0.339], [0.042], [0.113], [0.041], [0.001], [0.043], [0.025], [0.0], [0.002], [0.0], [0.009], [0.02], [0.003]]}

Sum of the work: 1.440 eV. Energy above the relaxed shape: 1.514 eV